Effects of one substituent, calculated (isolated molecules, 298.15 K, machine-learned potential, ±0.019 eV):

**Bond dissociation enthalpy**

substituent,molecule,product,bond dissociation enthalpy (eV)
silyl,NC(O)(C[SiH3])C1CC1,NC([O])(C[SiH3])C1CC1 + [H],4.505
H,CC(N)(O)C1CC1,CC(N)([O])C1CC1 + [H],4.515
methyl,CCC(N)(O)C1CC1,CCC(N)([O])C1CC1 + [H],4.516
4-(trifluoromethyl)phenyl,NC(O)(Cc1ccc(C(F)(F)F)cc1)C1CC1,NC([O])(Cc1ccc(C(F)(F)F)cc1)C1CC1 + [H],4.524
4-fluorophenyl,NC(O)(Cc1ccc(F)cc1)C1CC1,NC([O])(Cc1ccc(F)cc1)C1CC1 + [H],4.527
isopropenyl,C=C(C)CC(N)(O)C1CC1,C=C(C)CC(N)([O])C1CC1 + [H],4.594
propynyl,CC#CCC(N)(O)C1CC1,CC#CCC(N)([O])C1CC1 + [H],4.600

substituent,molecule,product,bond dissociation enthalpy (eV)
trimethylsilyl,C[Si](C)(C)C(NC(F)F)C(=O)O,C[Si](C)(C)C([N]C(F)F)C(=O)O + [H],4.233
silyl,O=C(O)C([SiH3])NC(F)F,O=C(O)C([SiH3])[N]C(F)F + [H],4.340
benzyl,O=C(O)C(Cc1ccccc1)NC(F)F,O=C(O)C(Cc1ccccc1)[N]C(F)F + [H],4.519
phenyl,O=C(O)C(NC(F)F)c1ccccc1,O=C(O)C([N]C(F)F)c1ccccc1 + [H],4.524
2-oxopropyl,CC(=O)CC(NC(F)F)C(=O)O,CC(=O)CC([N]C(F)F)C(=O)O + [H],4.538
vinyl,C=CC(NC(F)F)C(=O)O,C=CC([N]C(F)F)C(=O)O + [H],4.550
H,O=C(O)CNC(F)F,O=C(O)C[N]C(F)F + [H],4.570
chloro,O=C(O)C(Cl)NC(F)F,O=C(O)C(Cl)[N]C(F)F + [H],4.671

**Proton affinity**

substituent,molecule,product,proton affinity (eV)
nitro,O=[N+]([O-])c1ncc[nH]1,O=[N+]([O-])c1[nH]cc[nH+]1,9.016
cyano,N#Cc1ncc[nH]1,N#Cc1[nH]cc[nH+]1,9.115
trifluoromethyl,FC(F)(F)c1ncc[nH]1,FC(F)(F)c1[nH]cc[nH+]1,9.281
formyl,O=Cc1ncc[nH]1,O=Cc1[nH]cc[nH+]1,9.329
fluoro,Fc1ncc[nH]1,Fc1[nH]cc[nH+]1,9.346
carbamoyl,NC(=O)c1ncc[nH]1,NC(=O)c1[nH]cc[nH+]1,9.372
methylsulfonyl,CS(=O)(=O)c1ncc[nH]1,CS(=O)(=O)c1[nH]cc[nH+]1,9.425
carboxy,O=C(O)c1ncc[nH]1,O=C(O)c1[nH]cc[nH+]1,9.463
acetyl,CC(=O)c1ncc[nH]1,CC(=O)c1[nH]cc[nH+]1,9.497
chloro,Clc1ncc[nH]1,Clc1[nH]cc[nH+]1,9.537
bromo,Brc1ncc[nH]1,Brc1[nH]cc[nH+]1,9.594
hydroxy,Oc1ncc[nH]1,Oc1[nH]cc[nH+]1,9.596
methoxycarbonyl,COC(=O)c1ncc[nH]1,COC(=O)c1[nH]cc[nH+]1,9.725
ethynyl,C#Cc1ncc[nH]1,C#Cc1[nH]cc[nH+]1,9.778
methoxy,COc1ncc[nH]1,COc1[nH]cc[nH+]1,9.813
acetamido,CC(=O)Nc1ncc[nH]1,CC(=O)Nc1[nH]cc[nH+]1,9.847
acetoxy,CC(=O)Oc1ncc[nH]1,CC(=O)Oc1[nH]cc[nH+]1,9.864
methylthio,CSc1ncc[nH]1,CSc1[nH]cc[nH+]1,9.891
vinyl,C=Cc1ncc[nH]1,C=Cc1[nH]cc[nH+]1,9.931
hydroxymethyl,OCc1ncc[nH]1,OCc1[nH]cc[nH+]1,9.970
methyl,Cc1ncc[nH]1,Cc1[nH]cc[nH+]1,10.010
amino,Nc1ncc[nH]1,Nc1[nH]cc[nH+]1,10.026
phenyl,c1ccc(-c2ncc[nH]2)cc1,c1ccc(-c2[nH]cc[nH+]2)cc1,10.071
ethyl,CCc1ncc[nH]1,CCc1[nH]cc[nH+]1,10.090
isopropyl,CC(C)c1ncc[nH]1,CC(C)c1[nH]cc[nH+]1,10.105
aminomethyl,NCc1ncc[nH]1,NCc1[nH]cc[nH+]1,10.116
benzyl,c1ccc(Cc2ncc[nH]2)cc1,c1ccc(Cc2[nH]cc[nH+]2)cc1,10.168
tert-butyl,CC(C)(C)c1ncc[nH]1,CC(C)(C)c1[nH]cc[nH+]1,10.169
dimethylamino,CN(C)c1ncc[nH]1,CN(C)c1[nH]cc[nH+]1,10.284